Reaction enthalpies from bond strengths, computed (isolated molecules, 298.15 K, bond dissociation enthalpies in kJ/mol, ±2 kJ/mol):

C#CCC(C=C)OC=N + hydrogen sulfide (S) → N=CS + C#CCC(O)C=C; broken C-O in C#CCC(C=C)OC=N 415.2, S-H in hydrogen sulfide (S) 380.5; formed C-S in N=CS 320.1, O-H in C#CCC(O)C=C 451.1; ΔH 795.7 - 771.2 = 24.5 kJ/mol